## Conformers, computed (gas phase, atoms numbered as in the SMILES, hydrogens last, ±0.1 kcal/mol)

### CS(=O)(=O)/C=C/C=C/c1ccc(C(F)(F)F)cc1

conformer: shape | relative energy (kcal/mol)
- 1: C1-S2-C5-C6 -113°; C5-C6-C7-C8 -180°; C7-C8-C9-C10 -176°; C11-C12-C13-F14 140° | 0.00
- 2: C1-S2-C5-C6 112°; C5-C6-C7-C8 180°; C7-C8-C9-C10 -4°; C11-C12-C13-F14 -39° | 0.01
- 3: C1-S2-C5-C6 113°; C5-C6-C7-C8 -180°; C7-C8-C9-C10 175°; C11-C12-C13-F14 -161° | 0.05
- 4: C1-S2-C5-C6 114°; C5-C6-C7-C8 32°; C7-C8-C9-C10 20°; C11-C12-C13-F14 95° | 3.39

### CS(=O)(=O)/C=C/C=C\c1ccc(C(F)(F)F)cc1

- 1: C1-S2-C5-C6 -112°; C5-C6-C7-C8 172°; C7-C8-C9-C10 -39°; C11-C12-C13-F14 -119° | 0.00
- 2: C1-S2-C5-C6 -110°; C5-C6-C7-C8 173°; C7-C8-C9-C10 143°; C11-C12-C13-F14 39° | 0.00
- 3: C1-S2-C5-C6 110°; C5-C6-C7-C8 -173°; C7-C8-C9-C10 39°; C11-C12-C13-F14 -178° | 0.04
- 4: C1-S2-C5-C6 -115°; C5-C6-C7-C8 -174°; C7-C8-C9-C10 39°; C11-C12-C13-F14 -43° | 0.36